## Reaction thermochemistry, computed (gas phase, 298.15 K, machine-learned potential, ±0.02 eV)

reaction	type	ΔH (eV)	ΔG (eV)
C#CCC1CCC1 + [H][H] -> C#CCCCCC	opening of the four-membered ring with hydrogen	-1.463	-1.169
C#CCC1CCC1 + C -> C#C + CCC1CCC1	exchange of groups with methane	0.322	0.320